**Reaction enthalpies from bond strengths, computed (gas phase, 298.15 K, bond dissociation enthalpies in kcal/mol, ±0.6 kcal/mol)**

NC(=O)c1nccc(C2CC2)n1 + ammonia (N) → NC(=O)c1nccc(N)n1 + cyclopropane (C1CC1): ΔH 2.6 kcal/mol
  broken: C-C in NC(=O)c1nccc(C2CC2)n1 112.6, N-H in ammonia (N) 107.2
  formed: C-N in NC(=O)c1nccc(N)n1 108.5, C-H in cyclopropane (C1CC1) 108.7